## Geometry and vibrations of CC(=O)N[C@@H]1CCC[C@@H]1N(C)C(=O)[C@@H]1C[C@H](S(N)(=O)=O)NS1, C12H22N4O4S2 (calculated, isolated molecules, Å, at the energy minimum)

Harmonic vibrations (cm^-1): 49, 57, 70, 79, 101, 102, 112, 122, 128, 132, 143, 162, 176, 182, 205, 232, 242, 260, 282, 306, 312, 324, 340, 372, 385, 396, 420, 441, 458, 508, 525, 541, 553, 569, 573, 600, 632, 646, 667, 674, 692, 696, 709, 753, 761, 829, 841, 856, 900, 910, 916, 929, 944, 962, 978, 994, 1023, 1034, 1038, 1059, 1066, 1080, 1098, 1128, 1136, 1152, 1157, 1162, 1182, 1193, 1202, 1215, 1218, 1243, 1256, 1272, 1290, 1293, 1314, 1320, 1329, 1342, 1349, 1355, 1365, 1393, 1397, 1414, 1416, 1418, 1460, 1478, 1481, 1488, 1492, 1497, 1503, 1509, 1517, 1547, 1558, 1561, 1687, 1715, 3041, 3041, 3057, 3062, 3066, 3069, 3072, 3093, 3098, 3099, 3105, 3113, 3125, 3136, 3137, 3158, 3165, 3169, 3469, 3516, 3576, 3626
Zero-point energy: 957.9 kJ/mol
Entropy at 298.15 K (vibrations below 60 cm^-1 counted as 60): 640.9 J/(mol K)
Rotational constants (GHz): 0.374, 0.212, 0.198

44
C12H22N4O4S2
H 1.54 -0.62 -0.47
O -1.11 -0.80 -0.22
H 0.60 2.02 2.37
H 3.04 2.45 -0.31
H 0.35 -0.16 3.20
C -0.91 -1.79 2.53
N -0.53 2.46 -2.69
H -2.73 0.11 -1.69
C -1.08 0.32 0.30
C -2.32 1.12 -1.76
N -1.23 -1.38 -3.03
H -1.73 -1.78 1.81
H 2.06 -1.24 2.34
H -1.04 3.28 -2.99
O 0.02 -0.08 -4.70
O 2.71 1.08 1.89
H 0.52 -3.25 3.22
H -1.22 -1.65 -2.05
C 0.91 -2.64 1.20
H -1.34 -1.74 3.53
C 0.03 -0.60 2.26
H -1.88 1.40 -3.87
S -0.22 2.59 -0.99
H 2.71 1.07 -1.38
C 2.55 0.68 0.74
C -1.34 1.28 -2.93
H 0.39 -2.65 0.24
H -0.85 2.61 1.55
C 3.16 1.38 -0.44
C -1.63 1.52 -0.46
S -0.24 -0.11 -3.29
H -0.64 -3.92 2.09
H -1.04 -2.12 -3.69
O 0.86 -0.09 -2.37
H 1.78 -3.29 1.13
H -3.14 1.81 -1.95
H 4.22 1.16 -0.46
H -2.31 2.10 0.17
C -0.45 1.82 2.17
C -0.05 -3.03 2.32
H -1.00 1.82 3.12
C 1.29 -1.21 1.56
N 1.85 -0.45 0.48
N -0.59 0.52 1.53